Calculated positions (Å), a relaxed molecule. Atoms in the order of the SMILES, hydrogens last

Positions:
O1 -0.859 -1.510 -0.128
C2 0.274 -1.103 -0.027
O3 1.335 -1.926 -0.032
C4 0.667 0.339 0.107
C5 -0.545 1.238 0.271
O6 -1.387 1.204 -0.862
H7 0.989 -2.821 -0.141
H8 1.352 0.432 0.952
H9 1.226 0.613 -0.789
H10 -0.218 2.268 0.384
H11 -1.094 0.956 1.174
H12 -1.739 0.310 -0.907

Bonds of each atom but hydrogen, with their lengths:
O1: C2 1.208
C2: O1 1.208, O3 1.343, C4 1.501
O3: C2 1.343, H7 0.966
C4: C2 1.501, C5 1.518, H8 1.092, H9 1.091
C5: C4 1.518, O6 1.412, H10 1.087, H11 1.094
O6: C5 1.412, H12 0.962

Double bond: O1=C2

SMILES: O=C(O)CCO